Molecules relaxed and distorted, computed positions (Å). Atoms in the order of the SMILES, hydrogens last

CC(=O)NC(=O)/C=C\CO:

Relaxed:
19
positions
C 0.70 1.28 -2.62
C 1.42 1.78 -1.41
O 2.23 2.68 -1.42
N 1.16 1.16 -0.18
C 0.30 0.13 0.14
O -0.42 -0.41 -0.69
C 0.34 -0.24 1.57
C -0.59 -1.00 2.17
C -1.80 -1.62 1.51
O -1.46 -2.64 0.59
H 1.06 1.86 -3.47
H 0.89 0.22 -2.77
H -0.37 1.40 -2.50
H 1.70 1.56 0.57
H 1.16 0.15 2.16
H -0.46 -1.20 3.22
H -2.42 -2.09 2.27
H -2.39 -0.84 1.03
H -1.06 -2.17 -0.16

10.50 eV higher:
19
positions
C 0.59 1.32 -2.60
C 1.40 1.88 -1.37
O 2.21 2.49 -1.32
N 1.12 1.29 -0.07
C 0.21 0.11 0.45
O -0.49 -0.38 -0.79
C 0.26 -0.21 1.61
C -0.76 -0.98 2.17
C -1.84 -1.71 1.47
O -1.40 -2.77 0.61
H 1.05 2.04 -3.37
H 0.75 0.24 -2.85
H -0.27 1.43 -2.38
H 1.79 1.37 0.46
H 1.05 0.27 2.18
H -0.52 -1.06 3.51
H -2.47 -2.31 2.24
H -2.29 -0.86 1.10
H -1.12 -2.39 -0.39

CN(/C=C\c1ccc(Cl)cc1)CC=O:

Relaxed:
26
positions
C -2.59 -0.72 -1.96
N -1.46 -0.41 -1.11
C -0.28 -1.07 -1.46
C 0.96 -0.87 -0.97
C 1.43 0.17 -0.05
C 2.56 -0.07 0.74
C 3.07 0.89 1.59
C 2.45 2.13 1.65
Cl 3.07 3.35 2.72
C 1.34 2.41 0.87
C 0.84 1.43 0.02
C -1.78 -0.37 0.30
C -2.10 -1.71 0.92
O -2.06 -2.76 0.33
H -3.42 -0.07 -1.70
H -2.33 -0.53 -3.00
H -2.92 -1.76 -1.86
H -0.40 -1.84 -2.22
H 1.72 -1.56 -1.33
H 3.05 -1.04 0.68
H 3.94 0.70 2.20
H 0.88 3.39 0.91
H -0.02 1.65 -0.60
H -2.64 0.28 0.46
H -0.96 0.06 0.88
H -2.38 -1.67 1.99

0.56 eV higher:
26
positions
C -2.62 -0.75 -1.95
N -1.47 -0.43 -1.07
C -0.29 -1.07 -1.46
C 0.92 -0.89 -0.94
C 1.46 0.17 -0.01
C 2.57 -0.05 0.72
C 3.09 0.92 1.59
C 2.45 2.13 1.70
Cl 3.07 3.40 2.72
C 1.31 2.40 0.84
C 0.88 1.46 0.02
C -1.79 -0.35 0.32
C -2.10 -1.71 0.90
O -2.09 -2.75 0.30
H -3.41 -0.04 -1.67
H -2.34 -0.52 -2.99
H -2.92 -1.74 -1.84
H -0.43 -1.86 -2.20
H 1.75 -1.55 -1.30
H 3.04 -1.05 0.65
H 3.93 0.67 2.21
H 0.87 3.39 0.92
H -0.02 1.64 -0.60
H -2.65 0.24 0.47
H -0.94 0.09 0.86
H -2.37 -1.65 2.00

C#CC[C@H]1N[C@@H]1OC(F)(F)F:

6.21 eV higher:
17
positions
C 0.09 -1.22 2.81
C -0.29 0.01 2.21
C -0.77 0.87 1.47
C 0.16 1.00 0.16
N 1.56 0.56 0.05
C 0.66 -0.06 -0.69
O 0.93 -0.09 -2.04
C -0.22 -0.55 -2.49
F -0.16 -0.51 -3.82
F -1.39 0.35 -2.38
F -0.54 -2.00 -2.27
H 0.42 -1.89 3.62
H -0.62 1.76 2.06
H -1.81 0.65 1.16
H -0.16 1.80 -0.69
H 1.94 0.37 0.95
H 0.55 -1.08 -0.16

Relaxed:
17
positions
C 0.16 -1.10 2.91
C -0.28 -0.20 2.25
C -0.75 0.90 1.40
C 0.04 1.03 0.12
N 1.50 0.81 0.09
C 0.64 -0.14 -0.55
O 0.79 -0.15 -1.95
C -0.27 -0.62 -2.62
F 0.01 -0.62 -3.91
F -1.37 0.12 -2.44
F -0.59 -1.87 -2.26
H 0.52 -1.90 3.52
H -0.69 1.83 1.96
H -1.80 0.74 1.15
H -0.26 1.85 -0.52
H 1.82 0.43 0.97
H 0.52 -1.12 -0.12

CC[SiH2]OCc1ccc(C(F)(F)F)cc1:

3.20 eV higher:
28
positions
C 1.29 1.47 -2.09
C 2.03 0.10 -1.44
Si 3.04 0.42 -0.05
O 2.13 0.94 1.25
C 1.22 0.17 2.02
C 0.01 -0.06 1.48
C -0.74 0.89 1.02
C -2.01 0.67 0.37
C -2.40 -0.67 0.10
C -3.70 -0.98 -0.50
F -4.67 -1.08 0.41
F -3.69 -2.05 -1.17
F -4.14 0.05 -1.40
C -1.61 -1.67 0.47
C -0.39 -1.48 1.23
H 0.79 1.06 -2.96
H 0.60 1.68 -1.38
H 2.01 2.06 -2.40
H 2.71 -0.33 -2.26
H 1.35 -0.70 -1.30
H 3.73 -0.74 0.43
H 3.97 1.55 -0.26
H 1.14 0.73 2.95
H 1.92 -0.84 2.21
H -0.56 1.94 1.21
H -2.55 1.53 0.03
H -1.94 -2.72 0.37
H 0.25 -2.18 1.48

Relaxed:
28
positions
C 1.30 1.33 -2.08
C 2.04 0.11 -1.52
Si 3.05 0.47 0.01
O 2.15 1.03 1.27
C 1.35 0.17 2.06
C 0.03 -0.12 1.40
C -0.80 0.93 1.01
C -2.01 0.68 0.38
C -2.40 -0.64 0.14
C -3.72 -0.92 -0.50
F -4.69 -1.07 0.41
F -3.70 -2.04 -1.23
F -4.11 0.08 -1.31
C -1.59 -1.69 0.53
C -0.38 -1.43 1.16
H 0.75 1.07 -2.99
H 0.59 1.72 -1.36
H 2.00 2.13 -2.32
H 2.73 -0.29 -2.27
H 1.33 -0.69 -1.29
H 3.74 -0.76 0.44
H 4.02 1.54 -0.27
H 1.18 0.68 3.01
H 1.87 -0.76 2.27
H -0.48 1.95 1.19
H -2.64 1.49 0.07
H -1.90 -2.71 0.34
H 0.26 -2.26 1.45

CC#C[C@H](C)N:

Relaxed:
15
positions
C 0.00 2.58 -1.45
C 0.11 1.38 -0.64
C 0.21 0.39 0.05
C 0.26 -0.82 0.89
C 0.51 -2.06 0.04
N -0.94 -1.03 1.70
H -0.84 3.19 -1.12
H -0.15 2.33 -2.50
H 0.91 3.19 -1.37
H 1.10 -0.71 1.58
H -0.32 -2.21 -0.66
H 0.57 -2.94 0.69
H 1.42 -1.97 -0.54
H -1.74 -1.11 1.08
H -1.11 -0.21 2.26

3.32 eV higher:
15
positions
C -0.08 2.62 -1.48
C 0.17 1.38 -0.57
C 0.09 0.35 0.11
C 0.16 -0.82 1.00
C 0.49 -1.95 -0.11
N -0.98 -0.90 1.79
H -0.84 3.02 -1.08
H -0.24 2.34 -2.49
H 0.69 3.36 -1.39
H 1.05 -0.72 1.65
H -0.33 -2.10 -0.64
H 0.31 -3.05 0.69
H 1.58 -1.93 -0.40
H -1.76 -1.09 1.13
H -1.06 -0.23 2.32

OOC/C=C\F:

Relaxed:
11
positions
O 1.76 0.19 1.22
O 0.43 0.39 1.75
C -0.39 0.73 0.64
C -0.65 -0.45 -0.25
C -0.32 -0.52 -1.53
F 0.27 0.50 -2.17
H 1.78 -0.77 1.13
H -1.32 1.07 1.11
H 0.06 1.55 0.09
H -1.13 -1.32 0.18
H -0.50 -1.36 -2.17

0.15 eV higher:
11
positions
O 1.77 0.18 1.25
O 0.43 0.40 1.73
C -0.40 0.73 0.63
C -0.63 -0.45 -0.24
C -0.35 -0.50 -1.50
F 0.27 0.47 -2.14
H 1.77 -0.78 1.09
H -1.33 1.06 1.12
H 0.05 1.54 0.10
H -1.15 -1.29 0.14
H -0.50 -1.39 -2.18